Electron affinities of radicals, calculated (isolated molecules, 298.15 K, machine-learned potential, ±0.7 kcal/mol):

{"radical": "[NH]C(=O)N1CC1(N)C(OCc1ccccc1)c1ncon1", "anion": "[NH-]C(=O)N1CC1(N)C(OCc1ccccc1)c1ncon1", "electron_affinity_kcal_per_mol": 73.8}